A relaxed molecule, computed positions (pm). Atoms in the order of the SMILES, hydrogens last

21
C7H11NOS
C 69.6 -174.6 -378.7
S 183.5 -96.7 -263.3
O 199.5 -190.6 -149.7
C 73.7 31.7 -210.8
C 36.3 37.3 -82.3
C -47.9 140.8 -26.6
C -86.9 146.5 102.8
C -53.1 53.4 207.4
C -97.6 70.1 333.4
N -77.8 -18.2 437.7
H -17.5 -208.1 -322.7
H 41.7 -102.9 -455.8
H 121.9 -259.0 -423.0
H 47.2 105.7 -285.4
H 72.7 -42.1 -18.2
H -81.5 218.5 -94.0
H -150.2 229.5 132.2
H 8.6 -32.7 184.4
H -159.3 155.5 358.0
H -4.5 -85.8 424.7
H -78.2 21.7 530.0

Bonds of each atom but hydrogen, with their lengths:
C1: S2 179.9, H11 108.8, H12 108.9, H13 108.7
S2: C1 179.9, O3 148.3, C4 176.9
O3: S2 148.3
C4: S2 176.9, C5 133.9, H14 108.4
C5: C4 133.9, C6 144.6, H15 108.3
C6: C5 144.6, C7 135.3, H16 108.2
C7: C6 135.3, C8 144.1, H17 108.4
C8: C7 144.1, C9 134.7, H18 108.4
C9: C8 134.7, N10 138.1, H19 108.2
N10: C9 138.1, H20 100.6, H21 100.6

Double bonds: S2=O3, C4=C5, C6=C7, C8=C9

SMILES: C[S@](=O)/C=C/C=C\C=C\N